## Bond dissociation enthalpy by substituent, computed (gas phase, 298.15 K, ±0.02 eV)

| substituent | molecule | product | bond dissociation enthalpy (eV) |
| --- | --- | --- | --- |
| aminomethyl | COC(=O)N1CCN(CN)CC1 | COC(=O)N1[CH]CN(CN)CC1 + [H] | 4.084 |
| hydroxy | COC(=O)N1CCN(O)CC1 | COC(=O)N1[CH]CN(O)CC1 + [H] | 4.084 |
| benzyl | COC(=O)N1CCN(Cc2ccccc2)CC1 | COC(=O)N1[CH]CN(Cc2ccccc2)CC1 + [H] | 4.086 |
| acetyl | COC(=O)N1CCN(C(C)=O)CC1 | COC(=O)N1[CH]CN(C(C)=O)CC1 + [H] | 4.088 |
| H | COC(=O)N1CCNCC1 | COC(=O)N1[CH]CNCC1 + [H] | 4.088 |
| hydroxymethyl | COC(=O)N1CCN(CO)CC1 | COC(=O)N1[CH]CN(CO)CC1 + [H] | 4.089 |
| methyl | COC(=O)N1CCN(C)CC1 | COC(=O)N1[CH]CN(C)CC1 + [H] | 4.089 |
| acetamido | COC(=O)N1CCN(NC(C)=O)CC1 | COC(=O)N1[CH]CN(NC(C)=O)CC1 + [H] | 4.090 |
| fluoro | COC(=O)N1CCN(F)CC1 | COC(=O)N1[CH]CN(F)CC1 + [H] | 4.090 |
| chloro | COC(=O)N1CCN(Cl)CC1 | COC(=O)N1[CH]CN(Cl)CC1 + [H] | 4.091 |
| mercapto | COC(=O)N1CCN(S)CC1 | COC(=O)N1[CH]CN(S)CC1 + [H] | 4.091 |
| amino | COC(=O)N1CCN(N)CC1 | COC(=O)N1[CH]CN(N)CC1 + [H] | 4.094 |
| isopropyl | COC(=O)N1CCN(C(C)C)CC1 | COC(=O)N1[CH]CN(C(C)C)CC1 + [H] | 4.095 |
| methoxycarbonyl | COC(=O)N1CCN(C(=O)OC)CC1 | COC(=O)N1[CH]CN(C(=O)OC)CC1 + [H] | 4.096 |
| carbamoyl | COC(=O)N1CCN(C(N)=O)CC1 | COC(=O)N1[CH]CN(C(N)=O)CC1 + [H] | 4.096 |
| tert-butyl | COC(=O)N1CCN(C(C)(C)C)CC1 | COC(=O)N1[CH]CN(C(C)(C)C)CC1 + [H] | 4.097 |
| nitro | COC(=O)N1CCN([N+](=O)[O-])CC1 | COC(=O)N1[CH]CN([N+](=O)[O-])CC1 + [H] | 4.098 |
| carboxy | COC(=O)N1CCN(C(=O)O)CC1 | COC(=O)N1[CH]CN(C(=O)O)CC1 + [H] | 4.099 |
| ethynyl | C#CN1CCN(C(=O)OC)CC1 | C#CN1C[CH]N(C(=O)OC)CC1 + [H] | 4.100 |
| trifluoromethyl | COC(=O)N1CCN(C(F)(F)F)CC1 | COC(=O)N1[CH]CN(C(F)(F)F)CC1 + [H] | 4.103 |
| bromo | COC(=O)N1CCN(Br)CC1 | COC(=O)N1[CH]CN(Br)CC1 + [H] | 4.104 |
| cyclopropyl | COC(=O)N1CCN(C2CC2)CC1 | COC(=O)N1[CH]CN(C2CC2)CC1 + [H] | 4.104 |
| cyano | COC(=O)N1CCN(C#N)CC1 | COC(=O)N1[CH]CN(C#N)CC1 + [H] | 4.105 |
| phenyl | COC(=O)N1CCN(c2ccccc2)CC1 | COC(=O)N1[CH]CN(c2ccccc2)CC1 + [H] | 4.108 |
| acetoxy | COC(=O)N1CCN(OC(C)=O)CC1 | COC(=O)N1[CH]CN(OC(C)=O)CC1 + [H] | 4.109 |
| formyl | COC(=O)N1CCN(C=O)CC1 | COC(=O)N1[CH]CN(C=O)CC1 + [H] | 4.111 |
| vinyl | C=CN1CCN(C(=O)OC)CC1 | C=CN1C[CH]N(C(=O)OC)CC1 + [H] | 4.116 |
| methylsulfonyl | COC(=O)N1CCN(S(C)(=O)=O)CC1 | COC(=O)N1[CH]CN(S(C)(=O)=O)CC1 + [H] | 4.117 |
| methylthio | COC(=O)N1CCN(SC)CC1 | COC(=O)N1[CH]CN(SC)CC1 + [H] | 4.118 |
| methoxy | COC(=O)N1CCN(OC)CC1 | COC(=O)N1[CH]CN(OC)CC1 + [H] | 4.140 |
| ethyl | CCN1CCN(C(=O)OC)CC1 | CCN1C[CH]N(C(=O)OC)CC1 + [H] | 4.153 |
| dimethylamino | COC(=O)N1CCN(N(C)C)CC1 | COC(=O)N1[CH]CN(N(C)C)CC1 + [H] | 4.230 |

| substituent | molecule | product | bond dissociation enthalpy (eV) |
| --- | --- | --- | --- |
| dimethylamino | CN(C)c1ccc(C#N)[nH]1 | CN(C)c1c[c]c(C#N)[nH]1 + [H] | 5.208 |
| amino | N#Cc1ccc(N)[nH]1 | N#Cc1[c]cc(N)[nH]1 + [H] | 5.211 |
| aminomethyl | N#Cc1ccc(CN)[nH]1 | N#Cc1[c]cc(CN)[nH]1 + [H] | 5.214 |
| benzyl | N#Cc1ccc(Cc2ccccc2)[nH]1 | N#Cc1[c]cc(Cc2ccccc2)[nH]1 + [H] | 5.214 |
| methoxy | COc1ccc(C#N)[nH]1 | COc1c[c]c(C#N)[nH]1 + [H] | 5.217 |
| cyclopropyl | N#Cc1ccc(C2CC2)[nH]1 | N#Cc1[c]cc(C2CC2)[nH]1 + [H] | 5.217 |
| tert-butyl | CC(C)(C)c1ccc(C#N)[nH]1 | CC(C)(C)c1c[c]c(C#N)[nH]1 + [H] | 5.218 |
| isopropyl | CC(C)c1ccc(C#N)[nH]1 | CC(C)c1c[c]c(C#N)[nH]1 + [H] | 5.218 |
| methylthio | CSc1ccc(C#N)[nH]1 | CSc1c[c]c(C#N)[nH]1 + [H] | 5.219 |
| ethyl | CCc1ccc(C#N)[nH]1 | CCc1c[c]c(C#N)[nH]1 + [H] | 5.220 |
| methyl | Cc1ccc(C#N)[nH]1 | Cc1c[c]c(C#N)[nH]1 + [H] | 5.221 |
| hydroxy | N#Cc1ccc(O)[nH]1 | N#Cc1[c]cc(O)[nH]1 + [H] | 5.222 |
| hydroxymethyl | N#Cc1ccc(CO)[nH]1 | N#Cc1[c]cc(CO)[nH]1 + [H] | 5.225 |
| phenyl | N#Cc1ccc(-c2ccccc2)[nH]1 | N#Cc1[c]cc(-c2ccccc2)[nH]1 + [H] | 5.225 |
| H | N#Cc1ccc[nH]1 | N#Cc1[c]cc[nH]1 + [H] | 5.228 |
| bromo | N#Cc1ccc(Br)[nH]1 | N#Cc1[c]cc(Br)[nH]1 + [H] | 5.228 |
| acetamido | CC(=O)Nc1ccc(C#N)[nH]1 | CC(=O)Nc1c[c]c(C#N)[nH]1 + [H] | 5.231 |
| acetyl | CC(=O)c1ccc(C#N)[nH]1 | CC(=O)c1c[c]c(C#N)[nH]1 + [H] | 5.231 |
| vinyl | C=Cc1ccc(C#N)[nH]1 | C=Cc1c[c]c(C#N)[nH]1 + [H] | 5.232 |
| chloro | N#Cc1ccc(Cl)[nH]1 | N#Cc1[c]cc(Cl)[nH]1 + [H] | 5.233 |
| acetoxy | CC(=O)Oc1ccc(C#N)[nH]1 | CC(=O)Oc1c[c]c(C#N)[nH]1 + [H] | 5.233 |
| fluoro | N#Cc1ccc(F)[nH]1 | N#Cc1[c]cc(F)[nH]1 + [H] | 5.234 |
| methoxycarbonyl | COC(=O)c1ccc(C#N)[nH]1 | COC(=O)c1c[c]c(C#N)[nH]1 + [H] | 5.235 |
| ethynyl | C#Cc1ccc(C#N)[nH]1 | C#Cc1c[c]c(C#N)[nH]1 + [H] | 5.238 |
| formyl | N#Cc1ccc(C=O)[nH]1 | N#Cc1[c]cc(C=O)[nH]1 + [H] | 5.240 |
| carboxy | N#Cc1ccc(C(=O)O)[nH]1 | N#Cc1[c]cc(C(=O)O)[nH]1 + [H] | 5.241 |
| methylsulfonyl | CS(=O)(=O)c1ccc(C#N)[nH]1 | CS(=O)(=O)c1c[c]c(C#N)[nH]1 + [H] | 5.242 |
| nitro | N#Cc1ccc([N+](=O)[O-])[nH]1 | N#Cc1[c]cc([N+](=O)[O-])[nH]1 + [H] | 5.258 |
| trifluoromethyl | N#Cc1ccc(C(F)(F)F)[nH]1 | N#Cc1[c]cc(C(F)(F)F)[nH]1 + [H] | 5.259 |
| cyano | N#Cc1ccc(C#N)[nH]1 | N#Cc1[c]cc(C#N)[nH]1 + [H] | 5.263 |

| substituent | molecule | product | bond dissociation enthalpy (eV) |
| --- | --- | --- | --- |
| methylthio | CSc1cccc(CCBr)c1 | CSc1cccc([CH]CBr)c1 + [H] | 3.747 |
| hydroxymethyl | OCc1cccc(CCBr)c1 | OCc1cccc([CH]CBr)c1 + [H] | 3.755 |
| aminomethyl | NCc1cccc(CCBr)c1 | NCc1cccc([CH]CBr)c1 + [H] | 3.758 |
| benzyl | BrCCc1cccc(Cc2ccccc2)c1 | BrC[CH]c1cccc(Cc2ccccc2)c1 + [H] | 3.758 |
| amino | Nc1cccc(CCBr)c1 | Nc1cccc([CH]CBr)c1 + [H] | 3.760 |
| hydroxy | Oc1cccc(CCBr)c1 | Oc1cccc([CH]CBr)c1 + [H] | 3.760 |
| dimethylamino | CN(C)c1cccc(CCBr)c1 | CN(C)c1cccc([CH]CBr)c1 + [H] | 3.760 |
| methyl | Cc1cccc(CCBr)c1 | Cc1cccc([CH]CBr)c1 + [H] | 3.760 |
| tert-butyl | CC(C)(C)c1cccc(CCBr)c1 | CC(C)(C)c1cccc([CH]CBr)c1 + [H] | 3.761 |
| ethyl | CCc1cccc(CCBr)c1 | CCc1cccc([CH]CBr)c1 + [H] | 3.762 |
| vinyl | C=Cc1cccc(CCBr)c1 | C=Cc1cccc([CH]CBr)c1 + [H] | 3.764 |
| isopropyl | CC(C)c1cccc(CCBr)c1 | CC(C)c1cccc([CH]CBr)c1 + [H] | 3.765 |
| cyclopropyl | BrCCc1cccc(C2CC2)c1 | BrC[CH]c1cccc(C2CC2)c1 + [H] | 3.767 |
| methoxy | COc1cccc(CCBr)c1 | COc1cccc([CH]CBr)c1 + [H] | 3.768 |
| H | BrCCc1ccccc1 | BrC[CH]c1ccccc1 + [H] | 3.769 |
| fluoro | Fc1cccc(CCBr)c1 | Fc1cccc([CH]CBr)c1 + [H] | 3.770 |
| acetamido | CC(=O)Nc1cccc(CCBr)c1 | CC(=O)Nc1cccc([CH]CBr)c1 + [H] | 3.772 |
| phenyl | BrCCc1cccc(-c2ccccc2)c1 | BrC[CH]c1cccc(-c2ccccc2)c1 + [H] | 3.773 |
| chloro | Clc1cccc(CCBr)c1 | Clc1cccc([CH]CBr)c1 + [H] | 3.774 |
| mercapto | Sc1cccc(CCBr)c1 | Sc1cccc([CH]CBr)c1 + [H] | 3.775 |
| bromo | BrCCc1cccc(Br)c1 | BrC[CH]c1cccc(Br)c1 + [H] | 3.775 |
| methoxycarbonyl | COC(=O)c1cccc(CCBr)c1 | COC(=O)c1cccc([CH]CBr)c1 + [H] | 3.778 |
| ethynyl | C#Cc1cccc(CCBr)c1 | C#Cc1cccc([CH]CBr)c1 + [H] | 3.779 |
| acetyl | CC(=O)c1cccc(CCBr)c1 | CC(=O)c1cccc([CH]CBr)c1 + [H] | 3.780 |
| cyano | N#Cc1cccc(CCBr)c1 | N#Cc1cccc([CH]CBr)c1 + [H] | 3.780 |
| carboxy | O=C(O)c1cccc(CCBr)c1 | O=C(O)c1cccc([CH]CBr)c1 + [H] | 3.780 |
| formyl | O=Cc1cccc(CCBr)c1 | O=Cc1cccc([CH]CBr)c1 + [H] | 3.782 |
| trifluoromethyl | FC(F)(F)c1cccc(CCBr)c1 | FC(F)(F)c1cccc([CH]CBr)c1 + [H] | 3.782 |
| acetoxy | CC(=O)Oc1cccc(CCBr)c1 | CC(=O)Oc1cccc([CH]CBr)c1 + [H] | 3.784 |
| carbamoyl | NC(=O)c1cccc(CCBr)c1 | NC(=O)c1cccc([CH]CBr)c1 + [H] | 3.786 |
| methylsulfonyl | CS(=O)(=O)c1cccc(CCBr)c1 | CS(=O)(=O)c1cccc([CH]CBr)c1 + [H] | 3.788 |
| nitro | O=[N+]([O-])c1cccc(CCBr)c1 | O=[N+]([O-])c1cccc([CH]CBr)c1 + [H] | 3.788 |